## Bond lengths and angles, calculated (gas phase, atoms numbered as in the SMILES, hydrogens last)

### COC(=O)[C@]12CCNCC[C@@H]1CCN2

{"bond": "C1-O2", "length_angstrom": 1.431}
{"bond": "O2-C3", "length_angstrom": 1.340}
{"bond": "C3=O4", "length_angstrom": 1.207}
{"bond": "C3-C5", "length_angstrom": 1.525}
{"bond": "C5-C6", "length_angstrom": 1.525}
{"bond": "C6-C7", "length_angstrom": 1.522}
{"bond": "C7-N8", "length_angstrom": 1.461}
{"bond": "N8-C9", "length_angstrom": 1.464}
{"bond": "C9-C10", "length_angstrom": 1.528}
{"bond": "C10-C11", "length_angstrom": 1.526}
{"bond": "C11-C12", "length_angstrom": 1.537}
{"bond": "C12-C13", "length_angstrom": 1.543}
{"bond": "C13-N14", "length_angstrom": 1.473}
{"bond": "C11-C5", "length_angstrom": 1.545}
{"bond": "N14-C5", "length_angstrom": 1.474}

{"angle": "C1-O2-C3", "value_degrees": 114.3}
{"angle": "O2-C3-O4", "value_degrees": 123.0}
{"angle": "O2-C3-C5", "value_degrees": 112.9}
{"angle": "O4-C3-C5", "value_degrees": 124.0}
{"angle": "C3-C5-C6", "value_degrees": 113.8}
{"angle": "C3-C5-C11", "value_degrees": 111.8}
{"angle": "C3-C5-N14", "value_degrees": 103.9}
{"angle": "C6-C5-C11", "value_degrees": 112.8}
{"angle": "C6-C5-N14", "value_degrees": 109.0}
{"angle": "C11-C5-N14", "value_degrees": 104.7}
{"angle": "C5-C6-C7", "value_degrees": 116.2}
{"angle": "C6-C7-N8", "value_degrees": 113.2}
{"angle": "C7-N8-C9", "value_degrees": 112.9}
{"angle": "N8-C9-C10", "value_degrees": 113.3}

### COC(=O)[C@]12CCO[C@H]1C2

{"bond": "C1-O2", "length_angstrom": 1.432}
{"bond": "O2-C3", "length_angstrom": 1.343}
{"bond": "C3=O4", "length_angstrom": 1.208}
{"bond": "C3-C5", "length_angstrom": 1.475}
{"bond": "C5-C6", "length_angstrom": 1.511}
{"bond": "C6-C7", "length_angstrom": 1.533}
{"bond": "C7-O8", "length_angstrom": 1.428}
{"bond": "O8-C9", "length_angstrom": 1.395}
{"bond": "C9-C10", "length_angstrom": 1.485}
{"bond": "C9-C5", "length_angstrom": 1.517}
{"bond": "C10-C5", "length_angstrom": 1.521}

{"angle": "C1-O2-C3", "value_degrees": 114.2}
{"angle": "O2-C3-O4", "value_degrees": 123.3}
{"angle": "O2-C3-C5", "value_degrees": 112.3}
{"angle": "O4-C3-C5", "value_degrees": 124.4}
{"angle": "C3-C5-C6", "value_degrees": 123.0}
{"angle": "C3-C5-C9", "value_degrees": 118.4}
{"angle": "C3-C5-C10", "value_degrees": 117.0}
{"angle": "C6-C5-C9", "value_degrees": 104.7}
{"angle": "C6-C5-C10", "value_degrees": 116.8}
{"angle": "C9-C5-C10", "value_degrees": 58.5}
{"angle": "C5-C6-C7", "value_degrees": 102.8}
{"angle": "C6-C7-O8", "value_degrees": 106.4}
{"angle": "C7-O8-C9", "value_degrees": 107.4}
{"angle": "O8-C9-C10", "value_degrees": 119.6}

### COC(=O)[C@]12CCO[C@H]1O[C@@H](C(=O)[C@]1(OC)C[C@H]1OC)C2

{"bond": "C1-O2", "length_angstrom": 1.433}
{"bond": "O2-C3", "length_angstrom": 1.346}
{"bond": "C3=O4", "length_angstrom": 1.203}
{"bond": "C3-C5", "length_angstrom": 1.511}
{"bond": "C5-C6", "length_angstrom": 1.544}
{"bond": "C6-C7", "length_angstrom": 1.524}
{"bond": "C7-O8", "length_angstrom": 1.424}
{"bond": "O8-C9", "length_angstrom": 1.414}
{"bond": "C9-O10", "length_angstrom": 1.387}
{"bond": "O10-C11", "length_angstrom": 1.431}
{"bond": "C11-C12", "length_angstrom": 1.533}
{"bond": "C12=O13", "length_angstrom": 1.217}
{"bond": "C12-C14", "length_angstrom": 1.487}
{"bond": "C14-O15", "length_angstrom": 1.383}
{"bond": "O15-C16", "length_angstrom": 1.427}
{"bond": "C14-C17", "length_angstrom": 1.523}
{"bond": "C17-C18", "length_angstrom": 1.473}
{"bond": "C18-O19", "length_angstrom": 1.380}
{"bond": "O19-C20", "length_angstrom": 1.419}
{"bond": "C11-C21", "length_angstrom": 1.524}
{"bond": "C9-C5", "length_angstrom": 1.562}
{"bond": "C18-C14", "length_angstrom": 1.538}
{"bond": "C21-C5", "length_angstrom": 1.533}

{"angle": "C1-O2-C3", "value_degrees": 114.5}
{"angle": "O2-C3-O4", "value_degrees": 123.1}
{"angle": "O2-C3-C5", "value_degrees": 110.6}
{"angle": "O4-C3-C5", "value_degrees": 126.3}
{"angle": "C3-C5-C6", "value_degrees": 111.7}
{"angle": "C3-C5-C9", "value_degrees": 110.8}
{"angle": "C3-C5-C21", "value_degrees": 112.3}
{"angle": "C6-C5-C9", "value_degrees": 103.6}
{"angle": "C6-C5-C21", "value_degrees": 115.2}
{"angle": "C9-C5-C21", "value_degrees": 102.6}
{"angle": "C5-C6-C7", "value_degrees": 103.4}
{"angle": "C6-C7-O8", "value_degrees": 104.7}
{"angle": "C7-O8-C9", "value_degrees": 107.4}
{"angle": "O8-C9-O10", "value_degrees": 109.9}

### COC(=O)[C@]12CCSC[C@]1(CNc1ccn[nH]1)CCO2

{"bond": "C1-O2", "length_angstrom": 1.433}
{"bond": "O2-C3", "length_angstrom": 1.338}
{"bond": "C3=O4", "length_angstrom": 1.206}
{"bond": "C3-C5", "length_angstrom": 1.547}
{"bond": "C5-C6", "length_angstrom": 1.515}
{"bond": "C6-C7", "length_angstrom": 1.532}
{"bond": "C7-S8", "length_angstrom": 1.817}
{"bond": "S8-C9", "length_angstrom": 1.824}
{"bond": "C9-C10", "length_angstrom": 1.527}
{"bond": "C10-C11", "length_angstrom": 1.539}
{"bond": "C11-N12", "length_angstrom": 1.456}
{"bond": "N12-C13", "length_angstrom": 1.388}
{"bond": "C13:C14", "length_angstrom": 1.381}
{"bond": "C14:C15", "length_angstrom": 1.413}
{"bond": "C15:N16", "length_angstrom": 1.323}
{"bond": "N16:N17", "length_angstrom": 1.357}
{"bond": "C10-C18", "length_angstrom": 1.538}
{"bond": "C18-C19", "length_angstrom": 1.542}
{"bond": "C19-O20", "length_angstrom": 1.449}
{"bond": "C10-C5", "length_angstrom": 1.542}
{"bond": "N17:C13", "length_angstrom": 1.353}
{"bond": "O20-C5", "length_angstrom": 1.424}

{"angle": "C1-O2-C3", "value_degrees": 114.5}
{"angle": "O2-C3-O4", "value_degrees": 122.9}
{"angle": "O2-C3-C5", "value_degrees": 110.4}
{"angle": "O4-C3-C5", "value_degrees": 126.5}
{"angle": "C3-C5-C6", "value_degrees": 109.5}
{"angle": "C3-C5-C10", "value_degrees": 113.3}
{"angle": "C3-C5-O20", "value_degrees": 104.3}
{"angle": "C6-C5-C10", "value_degrees": 112.7}
{"angle": "C6-C5-O20", "value_degrees": 113.4}
{"angle": "C10-C5-O20", "value_degrees": 103.3}
{"angle": "C5-C6-C7", "value_degrees": 108.4}
{"angle": "C6-C7-S8", "value_degrees": 115.2}
{"angle": "C7-S8-C9", "value_degrees": 101.5}
{"angle": "S8-C9-C10", "value_degrees": 111.7}